Effects of one substituent, calculated (isolated molecules, 298.15 K, from a machine-learned potential, ±0.4 kcal/mol)

Hydrogenation of the C=N bond with [H][H]:

| substituent | molecule | product | reaction enthalpy (kcal/mol) |
| --- | --- | --- | --- |
| oxiranyl | N=CC1CO1 | NCC1CO1 | -23.5 |
| cyano | N#CC=N | N#CCN | -27.8 |
| 4-methoxyphenyl | COc1ccc(C=N)cc1 | COc1ccc(CN)cc1 | -18.6 |
| 4-(trifluoromethyl)phenyl | N=Cc1ccc(C(F)(F)F)cc1 | NCc1ccc(C(F)(F)F)cc1 | -20.4 |
| 4-fluorophenyl | N=Cc1ccc(F)cc1 | NCc1ccc(F)cc1 | -19.4 |
| chloromethyl | N=CCCl | NCCCl | -24.9 |
| 2-oxopropyl | CC(=O)CC=N | CC(=O)CCN | -24.5 |
| H | C=N | CN | -26.0 |
| benzyl | N=CCc1ccccc1 | NCCc1ccccc1 | -23.1 |
| dimethylphosphino | CP(C)C=N | CP(C)CN | -23.6 |
| 4-cyanophenyl | N#Cc1ccc(C=N)cc1 | N#Cc1ccc(CN)cc1 | -22.8 |
| phenyl | N=Cc1ccccc1 | NCc1ccccc1 | -19.5 |
| hydroxymethyl | N=CCO | NCCO | -22.6 |
| tert-butyl | CC(C)(C)C=N | CC(C)(C)CN | -22.2 |
| 4-aminophenyl | N=Cc1ccc(N)cc1 | NCc1ccc(N)cc1 | -18.2 |
| isopropenyl | C=C(C)C=N | C=C(C)CN | -19.1 |
| methoxy | COC=N | COCN | -14.1 |
| mercapto | N=CS | NCS | -21.7 |
| ethynyl | C#CC=N | C#CCN | -23.7 |
| methoxycarbonyl | COC(=O)C=N | COC(=O)CN | -26.0 |
| phenoxy | N=COc1ccccc1 | NCOc1ccccc1 | -20.0 |
| methoxymethyl | COCC=N | COCCN | -24.1 |
| isopropyl | CC(C)C=N | CC(C)CN | -22.3 |
| nitro | N=C[N+](=O)[O-] | NC[N+](=O)[O-] | -27.2 |
| chloro | N=CCl | NCCl | -24.8 |
| carboxymethyl | N=CCC(=O)O | NCCC(=O)O | -24.2 |
| bromo | N=CBr | NCBr | -26.0 |
| difluoromethyl | N=CC(F)F | NCC(F)F | -29.2 |
| 2-thienyl | N=Cc1cccs1 | NCc1cccs1 | -19.1 |
| allyl | C=CCC=N | C=CCCN | -23.1 |
| cyanomethyl | N#CCC=N | N#CCCN | -25.3 |
| ethyl | CCC=N | CCCN | -22.4 |
| formyl | N=CC=O | NCC=O | -25.2 |
| amino | N=CN | NCN | -12.9 |
| dihydroxyboryl | N=CB(O)O | NCB(O)O | -24.3 |
| vinyl | C=CC=N | C=CCN | -19.5 |
| trifluoromethoxy | N=COC(F)(F)F | NCOC(F)(F)F | -23.8 |
| 4-nitrophenyl | N=Cc1ccc([N+](=O)[O-])cc1 | NCc1ccc([N+](=O)[O-])cc1 | -20.7 |
| propynyl | CC#CC=N | CC#CCN | -22.3 |
| trifluoromethyl | N=CC(F)(F)F | NCC(F)(F)F | -31.0 |

Loss of hydrogen from the alcohol:

| substituent | molecule | product | reaction enthalpy (kcal/mol) |
| --- | --- | --- | --- |
| amino | NCOC(=O)CO | NCOC(=O)C=O + [H][H] | 25.7 |
| bromo | O=C(CO)OCBr | O=CC(=O)OCBr + [H][H] | 26.5 |
| dimethylamino | CN(C)COC(=O)CO | CN(C)COC(=O)C=O + [H][H] | 25.6 |
| ethyl | CCCOC(=O)CO | CCCOC(=O)C=O + [H][H] | 25.7 |
| isopropyl | CC(C)COC(=O)CO | CC(C)COC(=O)C=O + [H][H] | 25.7 |
| tert-butyl | CC(C)(C)COC(=O)CO | CC(C)(C)COC(=O)C=O + [H][H] | 25.6 |
| chloro | O=C(CO)OCCl | O=CC(=O)OCCl + [H][H] | 26.5 |
| vinyl | C=CCOC(=O)CO | C=CCOC(=O)C=O + [H][H] | 25.9 |
| nitro | O=C(CO)OC[N+](=O)[O-] | O=CC(=O)OC[N+](=O)[O-] + [H][H] | 26.9 |
| acetamido | CC(=O)NCOC(=O)CO | CC(=O)NCOC(=O)C=O + [H][H] | 27.0 |
| fluoro | O=C(CO)OCF | O=CC(=O)OCF + [H][H] | 26.6 |
| ethynyl | C#CCOC(=O)CO | C#CCOC(=O)C=O + [H][H] | 26.2 |
| methylsulfonyl | CS(=O)(=O)COC(=O)CO | CS(=O)(=O)COC(=O)C=O + [H][H] | 25.9 |
| mercapto | O=C(CO)OCS | O=CC(=O)OCS + [H][H] | 26.3 |
| carboxy | O=C(O)COC(=O)CO | O=CC(=O)OCC(=O)O + [H][H] | 26.4 |
| methoxy | COCOC(=O)CO | COCOC(=O)C=O + [H][H] | 26.0 |
| phenyl | O=C(CO)OCc1ccccc1 | O=CC(=O)OCc1ccccc1 + [H][H] | 26.1 |
| cyclopropyl | O=C(CO)OCC1CC1 | O=CC(=O)OCC1CC1 + [H][H] | 26.1 |
| methyl | CCOC(=O)CO | CCOC(=O)C=O + [H][H] | 25.9 |
| carbamoyl | NC(=O)COC(=O)CO | NC(=O)COC(=O)C=O + [H][H] | 25.1 |
| benzyl | O=C(CO)OCCc1ccccc1 | O=CC(=O)OCCc1ccccc1 + [H][H] | 26.0 |
| acetoxy | CC(=O)OCOC(=O)CO | CC(=O)OCOC(=O)C=O + [H][H] | 26.9 |
| formyl | O=CCOC(=O)CO | O=CCOC(=O)C=O + [H][H] | 26.3 |
| trifluoromethyl | O=C(CO)OCC(F)(F)F | O=CC(=O)OCC(F)(F)F + [H][H] | 26.6 |
| methoxycarbonyl | COC(=O)COC(=O)CO | COC(=O)COC(=O)C=O + [H][H] | 26.4 |
| cyano | N#CCOC(=O)CO | N#CCOC(=O)C=O + [H][H] | 26.5 |
| aminomethyl | NCCOC(=O)CO | NCCOC(=O)C=O + [H][H] | 25.5 |
| H | COC(=O)CO | COC(=O)C=O + [H][H] | 26.0 |
| acetyl | CC(=O)COC(=O)CO | CC(=O)COC(=O)C=O + [H][H] | 26.3 |
| methylthio | CSCOC(=O)CO | CSCOC(=O)C=O + [H][H] | 26.6 |